Reaction enthalpies from bond strengths, calculated (gas phase, 298.15 K, bond dissociation enthalpies in kcal/mol, machine-learned potential, ±0.5 kcal/mol):

ON=CCC1CCC1 + ClCl -> ON=CCl + ClCC1CCC1: ΔH -20.1 kcal/mol
  broken: C-C in ON=CCC1CCC1 96.3, Cl-Cl in ClCl 57.8
  formed: C-Cl in ON=CCl 89.8, C-Cl in ClCC1CCC1 84.4

ON=CCOc1ccccc1 + OO -> O + ON=C(O)COc1ccccc1: ΔH -74.8 kcal/mol
  broken: H-C in ON=CCOc1ccccc1 106.6, O-O in OO 50.1
  formed: H-O in O 118.6, C-O in ON=C(O)COc1ccccc1 112.9